**Calculated conformers (gas phase, atoms numbered as in the SMILES, hydrogens last, ±0.1 kcal/mol)**

C1CC[C@@H]2CCC[C@H]2CNC1

conformer,shape,relative energy (kcal/mol)
1,differs in other angles,0.00
2,differs in other angles,1.22
3,differs in other angles,1.90
4,differs in other angles,2.24
5,differs in other angles,4.91

C1CC[C@@H]2CCC[C@@H]2COC1

conformer,shape,relative energy (kcal/mol)
1,differs in other angles,0.00
2,differs in other angles,1.01
3,differs in other angles,1.54
4,differs in other angles,2.12
5,differs in other angles,3.88

C1CC[C@@H]2CCC[C@@H]2CSC1

conformer,shape,relative energy (kcal/mol)
1,differs in other angles,0.00
2,differs in other angles,0.09
3,differs in other angles,0.94
4,differs in other angles,1.97

C1CC[C@@H]2CCC[C@@H]2SC1

conformer,shape,relative energy (kcal/mol)
1,differs in other angles,0.00
2,differs in other angles,1.02
3,differs in other angles,2.14
4,differs in other angles,4.77

C1CC[C@@H]2CCC[C@@H]3CCC[C@@]23CC1

conformer,shape,relative energy (kcal/mol)
1,C3 on C4 equatorial; C9 on C8 equatorial; C11 on C12 equatorial; C13 on C12 axial,0.00
2,C3 on C4 equatorial; C9 on C8 equatorial; C11 on C12 equatorial; C13 on C12 axial,4.02
3,differs in other angles,6.70

C1CC[C@@H]2CCC[C@H]3CCC[C@]23CC1

conformer,shape,relative energy (kcal/mol)
1,differs in other angles,0.00
2,differs in other angles,7.12